## Reaction enthalpies from bond strengths, computed (isolated molecules, 298.15 K, bond dissociation enthalpies in kJ/mol, ±2 kJ/mol)

C#CCC1OC1CC + hydrogen bromide (Br) -> C#CCBr + ethyloxirane (CCC1CO1): ΔH 48.7 kJ/mol
  broken: C-C in C#CCC1OC1CC 354.1, Br-H in hydrogen bromide (Br) 364.7
  formed: C-Br in C#CCBr 236.6, C-H in ethyloxirane (CCC1CO1) 433.5